Proton affinities, calculated (gas phase, 298.15 K, ±0.03 eV)

CC1CCCCCC1C(=O)Nc1cnnc2ccccc12:

ion formed	atom	proton affinity (eV)
CC1CCCCCC1C(=O)Nc1cn[nH+]c2ccccc12	N	10.180
CC1CCCCCC1C(=O)Nc1c[nH+]nc2ccccc12	N	10.143
CC1CCCCCC1C(=[OH+])Nc1cnnc2ccccc12	O	9.147

CC1CCCCCCC1NC(=O)Nc1conn1:

ion formed	atom	proton affinity (eV)
CC1CCCCCCC1NC(=[OH+])Nc1conn1	O	9.329
CC1CCCCCCC1NC(=O)Nc1con[nH+]1	N	9.002
CC1CCCCCCC1NC(=O)Nc1co[nH+]n1	N	8.558

CC1CCCCCN1:

ion formed	atom	proton affinity (eV)
CC1CCCCC[NH2+]1	N	10.011